**Reaction thermochemistry, calculated (gas phase, 298.15 K, ±0.7 kcal/mol)**

reaction: type | heat of reaction (kcal/mol)
O=C(O)C(C(=O)O)C(=O)O + chlorine (ClCl) -> O=C(O)C(Cl)(C(=O)O)C(=O)O + hydrogen chloride (Cl): chlorination of a saturated carbon | -12.9